One bond to hydrogen stretched or pressed: calculated positions (Å) and forces (eV/Å, ±0.009); atoms in the order of the SMILES, hydrogens last

| molecule | bond | relaxed length (Å) | length (Å) | force on H, away from its neighbour (eV/Å) | energy above the relaxed shape (eV) |
| --- | --- | --- | --- | --- | --- |
| C=CNC(=O)Nc1ccc(OC)cc1 | C1–H15 | 1.08 | 1.19 | -2.78 | 0.17 |
| O=CCNC(=O)CCCO | C9–H19 | 1.09 | 1.42 | -4.20 | 0.94 |
| C=C(C)[C@H]1CC[C@@H]1CF | C3–H12 | 1.09 | 1.19 | -2.66 | 0.16 |
| C=C[C@H]([SiH3])C[C@@H](C=C)[S@@](C)=O | C10–H26 | 1.08 | 1.19 | -2.70 | 0.16 |
| CC(=O)O/C=C(/O)CCC#N | C8–H17 | 1.09 | 0.96 | 6.42 | 0.37 |
| C#C/C=C(/c1ccc(C(F)(F)F)cc1)C1CC1 | C7–H21 | 1.08 | 0.99 | 3.93 | 0.16 |

C=CNC(=O)Nc1ccc(OC)cc1

| atom | x (Å) | y (Å) | z (Å) | Fx (eV/Å) | Fy (eV/Å) | Fz (eV/Å) |
| --- | --- | --- | --- | --- | --- | --- |
| C1 | 1.44 | 2.43 | 3.36 | 0.71 | -2.47 | -0.02 |
| C2 | 0.74 | 2.97 | 2.36 | 0.03 | -0.13 | -0.03 |
| N3 | 0.34 | 2.26 | 1.23 | -0.01 | -0.02 | -0.02 |
| C4 | -0.41 | 2.85 | 0.25 | -0.01 | 0.02 | -0.02 |
| O5 | -0.79 | 4.00 | 0.29 | 0.01 | -0.01 | 0.00 |
| N6 | -0.71 | 2.04 | -0.82 | 0.00 | 0.04 | 0.01 |
| C7 | -0.43 | 0.65 | -0.92 | 0.00 | -0.04 | -0.01 |
| C8 | 0.89 | 0.21 | -1.10 | 0.00 | -0.01 | -0.01 |
| C9 | 1.17 | -1.14 | -1.19 | -0.01 | 0.02 | 0.00 |
| C10 | 0.14 | -2.08 | -1.14 | 0.01 | -0.04 | -0.01 |
| O11 | 0.52 | -3.38 | -1.25 | -0.01 | 0.02 | 0.01 |
| C12 | -0.50 | -4.35 | -1.18 | 0.01 | 0.00 | 0.01 |
| C13 | -1.17 | -1.65 | -0.99 | 0.01 | 0.03 | 0.01 |
| C14 | -1.45 | -0.29 | -0.87 | -0.03 | 0.03 | 0.00 |
| H15 | 1.77 | 1.29 | 3.36 | -0.78 | 2.67 | -0.01 |
| H16 | 1.72 | 3.04 | 4.20 | 0.04 | -0.08 | 0.03 |
| H17 | 0.43 | 4.00 | 2.34 | 0.01 | 0.01 | 0.03 |
| H18 | 0.57 | 1.29 | 1.15 | 0.01 | 0.01 | 0.01 |
| H19 | -1.40 | 2.44 | -1.43 | 0.01 | -0.01 | 0.01 |
| H20 | 1.68 | 0.95 | -1.17 | 0.01 | 0.00 | 0.00 |
| H21 | 2.19 | -1.49 | -1.32 | 0.00 | -0.01 | 0.00 |
| H22 | -0.01 | -5.31 | -1.28 | 0.00 | 0.00 | 0.00 |
| H23 | -1.02 | -4.31 | -0.22 | 0.00 | 0.00 | -0.01 |
| H24 | -1.22 | -4.22 | -1.99 | 0.00 | 0.00 | -0.01 |
| H25 | -1.99 | -2.36 | -0.95 | -0.01 | -0.02 | 0.00 |
| H26 | -2.47 | 0.04 | -0.73 | 0.02 | -0.01 | 0.00 |

O=CCNC(=O)CCCO

| atom | x (Å) | y (Å) | z (Å) | Fx (eV/Å) | Fy (eV/Å) | Fz (eV/Å) |
| --- | --- | --- | --- | --- | --- | --- |
| O1 | 1.97 | -0.90 | -0.97 | 0.00 | 0.01 | 0.02 |
| C2 | 1.54 | -0.75 | -2.09 | -0.01 | 0.02 | -0.01 |
| C3 | 0.34 | 0.11 | -2.44 | 0.02 | -0.03 | -0.01 |
| N4 | -0.37 | 0.59 | -1.29 | -0.01 | 0.01 | 0.03 |
| C5 | -1.15 | -0.30 | -0.61 | 0.01 | -0.04 | -0.03 |
| O6 | -1.46 | -1.38 | -1.08 | 0.00 | 0.02 | 0.01 |
| C7 | -1.59 | 0.12 | 0.78 | 0.02 | 0.08 | -0.02 |
| C8 | -0.62 | -0.40 | 1.86 | 0.21 | -0.22 | 0.22 |
| C9 | 0.48 | 0.58 | 2.21 | 2.27 | -1.27 | 1.92 |
| O10 | 1.23 | 1.03 | 1.09 | -0.17 | -0.19 | 0.54 |
| H11 | 2.03 | -1.23 | -2.94 | 0.00 | -0.01 | 0.00 |
| H12 | 0.69 | 0.94 | -3.05 | 0.00 | 0.01 | 0.00 |
| H13 | -0.33 | -0.49 | -3.05 | 0.00 | 0.00 | 0.00 |
| H14 | 0.10 | 1.26 | -0.70 | 0.00 | 0.02 | -0.02 |
| H15 | -1.68 | 1.20 | 0.84 | -0.02 | 0.01 | -0.01 |
| H16 | -2.58 | -0.32 | 0.92 | 0.03 | 0.00 | 0.02 |
| H17 | -0.20 | -1.35 | 1.53 | -0.01 | 0.00 | 0.00 |
| H18 | -1.18 | -0.61 | 2.77 | 0.03 | 0.02 | -0.01 |
| H19 | 1.34 | 0.01 | 3.18 | -2.61 | 1.71 | -2.82 |
| H20 | 0.04 | 1.48 | 2.64 | 0.24 | -0.11 | 0.20 |
| H21 | 1.58 | 0.26 | 0.62 | 0.00 | -0.04 | -0.02 |

C=C(C)[C@H]1CC[C@@H]1CF

| atom | x (Å) | y (Å) | z (Å) | Fx (eV/Å) | Fy (eV/Å) | Fz (eV/Å) |
| --- | --- | --- | --- | --- | --- | --- |
| C1 | -0.59 | 2.38 | -0.77 | 0.02 | 0.04 | 0.04 |
| C2 | -0.67 | 1.04 | -0.82 | -0.01 | 0.07 | -0.08 |
| C3 | -1.04 | 0.33 | -2.08 | -0.10 | 1.53 | -1.84 |
| C4 | -0.37 | 0.22 | 0.40 | 0.02 | -0.02 | -0.03 |
| C5 | -1.19 | -1.05 | 0.74 | -0.01 | 0.00 | 0.02 |
| C6 | 0.12 | -1.71 | 1.24 | 0.00 | 0.00 | 0.00 |
| C7 | 0.90 | -0.68 | 0.39 | -0.01 | 0.01 | 0.03 |
| C8 | 2.18 | -0.10 | 0.91 | -0.01 | 0.01 | -0.02 |
| F9 | 1.99 | 0.39 | 2.20 | 0.00 | 0.00 | 0.00 |
| H10 | -0.35 | 2.89 | 0.15 | -0.01 | -0.01 | -0.01 |
| H11 | -0.78 | 2.99 | -1.64 | 0.00 | -0.01 | -0.01 |
| H12 | -1.09 | 1.09 | -3.00 | 0.10 | -1.71 | 2.04 |
| H13 | -0.32 | -0.46 | -2.32 | 0.02 | 0.06 | -0.07 |
| H14 | -2.01 | -0.16 | -1.99 | -0.02 | 0.06 | -0.07 |
| H15 | -0.31 | 0.86 | 1.27 | -0.01 | 0.01 | 0.00 |
| H16 | -1.55 | -1.54 | -0.16 | 0.00 | -0.01 | -0.01 |
| H17 | -2.01 | -0.94 | 1.44 | 0.00 | 0.00 | 0.00 |
| H18 | 0.27 | -1.52 | 2.30 | 0.00 | 0.00 | 0.00 |
| H19 | 0.27 | -2.76 | 1.03 | 0.00 | -0.01 | 0.00 |
| H20 | 1.08 | -1.08 | -0.62 | 0.00 | -0.01 | -0.02 |
| H21 | 2.51 | 0.73 | 0.29 | 0.00 | 0.00 | 0.00 |
| H22 | 2.97 | -0.85 | 0.96 | 0.01 | -0.01 | 0.00 |

C=C[C@H]([SiH3])C[C@@H](C=C)[S@@](C)=O

| atom | x (Å) | y (Å) | z (Å) | Fx (eV/Å) | Fy (eV/Å) | Fz (eV/Å) |
| --- | --- | --- | --- | --- | --- | --- |
| C1 | 0.27 | -0.61 | -3.00 | 0.01 | 0.00 | 0.02 |
| C2 | 1.04 | -0.61 | -1.91 | 0.00 | -0.02 | 0.00 |
| C3 | 1.27 | 0.56 | -1.01 | -0.01 | 0.01 | 0.00 |
| Si4 | 3.04 | 1.17 | -1.19 | -0.01 | 0.00 | -0.02 |
| C5 | 0.97 | 0.22 | 0.46 | -0.03 | 0.00 | -0.03 |
| C6 | -0.47 | -0.24 | 0.72 | 0.01 | 0.01 | 0.04 |
| C7 | -0.66 | -0.65 | 2.13 | 0.00 | 0.00 | -0.02 |
| C8 | -1.02 | -1.88 | 2.51 | 0.00 | 0.01 | 0.03 |
| S9 | -1.56 | 1.17 | 0.29 | -0.07 | 0.07 | 0.00 |
| C10 | -3.13 | 0.42 | 0.74 | -1.70 | 1.67 | -0.51 |
| O11 | -1.29 | 2.23 | 1.30 | 0.01 | -0.01 | -0.01 |
| H12 | -0.26 | 0.28 | -3.30 | -0.01 | 0.01 | -0.01 |
| H13 | 0.17 | -1.49 | -3.62 | 0.00 | 0.00 | -0.01 |
| H14 | 1.56 | -1.53 | -1.63 | -0.01 | 0.00 | 0.00 |
| H15 | 0.62 | 1.38 | -1.33 | 0.00 | 0.00 | 0.01 |
| H16 | 3.27 | 1.63 | -2.57 | 0.00 | 0.00 | 0.00 |
| H17 | 3.96 | 0.05 | -0.89 | 0.01 | -0.01 | 0.00 |
| H18 | 3.30 | 2.27 | -0.25 | 0.00 | 0.00 | 0.00 |
| H19 | 1.63 | -0.58 | 0.80 | 0.01 | -0.01 | 0.00 |
| H20 | 1.16 | 1.09 | 1.10 | 0.01 | 0.01 | 0.01 |
| H21 | -0.75 | -1.04 | 0.02 | -0.01 | -0.01 | -0.01 |
| H22 | -0.49 | 0.11 | 2.88 | 0.00 | 0.00 | 0.00 |
| H23 | -1.21 | -2.66 | 1.78 | 0.00 | -0.01 | -0.01 |
| H24 | -1.14 | -2.14 | 3.55 | 0.00 | 0.00 | -0.01 |
| H25 | -3.12 | 0.16 | 1.79 | -0.07 | 0.06 | 0.00 |
| H26 | -3.97 | 1.23 | 0.50 | 1.91 | -1.84 | 0.53 |
| H27 | -3.28 | -0.47 | 0.12 | -0.07 | 0.06 | -0.02 |

CC(=O)O/C=C(/O)CCC#N

| atom | x (Å) | y (Å) | z (Å) | Fx (eV/Å) | Fy (eV/Å) | Fz (eV/Å) |
| --- | --- | --- | --- | --- | --- | --- |
| C1 | 2.75 | -1.38 | 0.46 | 0.01 | 0.00 | -0.02 |
| C2 | 2.25 | -0.09 | -0.10 | 0.03 | 0.00 | -0.02 |
| O3 | 2.77 | 0.56 | -0.97 | -0.02 | -0.02 | 0.02 |
| O4 | 1.09 | 0.27 | 0.51 | -0.02 | -0.01 | 0.01 |
| C5 | 0.43 | 1.35 | -0.04 | -0.04 | 0.00 | 0.01 |
| C6 | -0.90 | 1.41 | 0.08 | -0.06 | 0.07 | -0.07 |
| O7 | -1.65 | 2.43 | -0.45 | 0.01 | 0.01 | -0.01 |
| C8 | -1.74 | 0.38 | 0.74 | -3.24 | 2.97 | -4.26 |
| C9 | -2.31 | -0.63 | -0.27 | -0.06 | 0.05 | -0.05 |
| C10 | -1.25 | -1.48 | -0.82 | 0.08 | -0.05 | -0.03 |
| N11 | -0.39 | -2.14 | -1.22 | -0.06 | 0.05 | 0.03 |
| H12 | 3.78 | -1.54 | 0.15 | -0.01 | 0.00 | 0.01 |
| H13 | 2.66 | -1.40 | 1.54 | 0.00 | 0.00 | 0.01 |
| H14 | 2.12 | -2.18 | 0.05 | 0.00 | 0.00 | 0.00 |
| H15 | 1.04 | 2.07 | -0.56 | 0.00 | 0.00 | 0.00 |
| H16 | -1.08 | 3.02 | -0.95 | 0.01 | 0.01 | 0.00 |
| H17 | -1.23 | -0.08 | 1.41 | 3.43 | -3.11 | 4.45 |
| H18 | -2.58 | 0.88 | 1.23 | -0.05 | 0.04 | -0.06 |
| H19 | -2.80 | -0.11 | -1.09 | -0.01 | -0.01 | -0.01 |
| H20 | -3.04 | -1.28 | 0.21 | -0.01 | -0.01 | 0.00 |

C#C/C=C(/c1ccc(C(F)(F)F)cc1)C1CC1

| atom | x (Å) | y (Å) | z (Å) | Fx (eV/Å) | Fy (eV/Å) | Fz (eV/Å) |
| --- | --- | --- | --- | --- | --- | --- |
| C1 | 0.71 | -3.60 | -3.17 | 0.01 | 0.06 | 0.04 |
| C2 | 0.81 | -2.61 | -2.48 | 0.00 | -0.04 | -0.03 |
| C3 | 0.97 | -1.43 | -1.70 | -0.04 | 0.00 | 0.02 |
| C4 | 0.01 | -0.94 | -0.88 | 0.03 | -0.01 | -0.01 |
| C5 | 0.25 | 0.31 | -0.13 | -0.04 | -0.02 | -0.01 |
| C6 | -0.82 | 1.17 | 0.15 | 0.06 | -0.03 | -0.02 |
| C7 | -0.61 | 2.37 | 0.82 | 2.93 | -2.33 | -0.68 |
| C8 | 0.67 | 2.71 | 1.23 | 0.03 | -0.04 | -0.02 |
| C9 | 0.91 | 3.98 | 1.99 | 0.01 | 0.02 | 0.01 |
| F10 | 1.04 | 3.76 | 3.30 | 0.00 | 0.00 | -0.01 |
| F11 | -0.08 | 4.86 | 1.83 | 0.00 | -0.03 | -0.01 |
| F12 | 2.04 | 4.59 | 1.60 | -0.02 | -0.01 | 0.01 |
| C13 | 1.74 | 1.86 | 0.98 | 0.01 | 0.01 | 0.03 |
| C14 | 1.53 | 0.67 | 0.31 | 0.03 | -0.02 | -0.02 |
| C15 | -1.32 | -1.60 | -0.77 | 0.02 | 0.02 | 0.00 |
| C16 | -1.41 | -3.02 | -0.26 | -0.01 | 0.00 | 0.01 |
| C17 | -1.91 | -1.88 | 0.59 | 0.00 | 0.00 | 0.00 |
| H18 | 0.62 | -4.47 | -3.77 | 0.00 | -0.03 | -0.01 |
| H19 | 1.90 | -0.90 | -1.82 | 0.01 | 0.01 | 0.00 |
| H20 | -1.81 | 0.90 | -0.16 | 0.01 | 0.01 | 0.01 |
| H21 | -1.37 | 2.98 | 1.00 | -3.02 | 2.42 | 0.71 |
| H22 | 2.74 | 2.12 | 1.31 | 0.01 | 0.00 | 0.00 |
| H23 | 2.36 | 0.00 | 0.14 | -0.01 | 0.01 | 0.01 |
| H24 | -2.02 | -1.34 | -1.55 | 0.00 | 0.00 | -0.01 |
| H25 | -2.13 | -3.67 | -0.72 | -0.01 | -0.01 | -0.01 |
| H26 | -0.48 | -3.49 | 0.03 | 0.01 | 0.00 | 0.00 |
| H27 | -1.32 | -1.60 | 1.45 | 0.00 | 0.00 | 0.00 |
| H28 | -2.97 | -1.77 | 0.71 | 0.00 | 0.00 | 0.01 |